# Electron affinities of radicals, calculated (gas phase, 298.15 K, ±0.02 eV)

| radical | anion | electron affinity (eV) |
| --- | --- | --- |
| [CH2]S(=O)(=O)c1ccc2cc(SC)oc2c1 | [CH2-]S(=O)(=O)c1ccc2cc(SC)oc2c1 | 2.441 |
| CSc1cc2ccc([S])cc2o1 | CSc1cc2ccc([S-])cc2o1 | 2.455 |
| CSc1ccc2cc(C([NH])=O)oc2c1 | CSc1ccc2cc(C([NH-])=O)oc2c1 | 3.263 |
| CSc1ccc2cc(C[NH])oc2c1 | CSc1ccc2cc(C[NH-])oc2c1 | 1.322 |